A relaxed molecule, calculated positions (pm). Atoms in the order of the SMILES, hydrogens last

18
C6H7F3N2
C 36.8 -1.9 -231.6
C 4.2 -66.0 -119.9
C 52.6 -29.8 18.4
N 129.4 -143.9 68.9
C 136.5 92.3 14.1
N 208.4 182.8 12.8
C -63.6 -11.3 117.5
C -169.2 90.0 80.5
F -254.2 105.6 182.8
F -118.0 209.9 52.1
F -241.7 51.4 -25.1
H -0.6 -35.7 -327.0
H 100.3 85.7 -230.5
H -59.4 -153.6 -121.9
H 206.5 -163.1 6.1
H 169.1 -122.6 159.6
H -113.1 -107.6 128.2
H -23.9 17.7 214.7

SMILES: C=C[C@@](N)(C#N)CC(F)(F)F